## Reaction enthalpies from bond strengths (calculated, isolated molecules, 298.15 K, bond dissociation enthalpies in kJ/mol, ±1.9 kJ/mol)

CC(CN)c1nnco1 + N (ammonia) → Nc1nnco1 + CCCN
Broken: C-C in CC(CN)c1nnco1 486.7, N-H in N (ammonia) 448.6
Formed: C-N in Nc1nnco1 489.8, C-H in CCCN 414.7
ΔH = 935.3 - 904.5 = 30.8 kJ/mol

ClCCCBr + F (hydrogen fluoride) → FC(Cl)CCBr + [H][H] (hydrogen)
Broken: C-H in ClCCCBr 411.0, F-H in F (hydrogen fluoride) 570.3
Formed: C-F in FC(Cl)CCBr 468.2, H-H in [H][H] (hydrogen) 435.4
ΔH = 981.3 - 903.6 = 77.7 kJ/mol